Enthalpies of homolysis (computed, gas phase, 298.15 K, ±2 kJ/mol):

C#CCNC(=O)c1cccc(Br)c1:

bond: radicals formed | enthalpy of homolysis (kJ/mol)
C-H: [C]#CCNC(=O)c1cccc(Br)c1 + [H] | 559.7
C-C: [C]#C + [CH2]NC(=O)c1cccc(Br)c1 | 485.3
C-H: C#CCNC(=O)c1cc[c]c(Br)c1 + [H] | 478.0
C-H: C#CCNC(=O)c1c[c]cc(Br)c1 + [H] | 472.7
C-H: C#CCNC(=O)c1[c]c(Br)ccc1 + [H] | 469.6
C-H: C#CCNC(=O)c1[c]ccc(Br)c1 + [H] | 467.5
N-H: C#CC[N]C(=O)c1cccc(Br)c1 + [H] | 448.8
C-C: C#CCN[C]=O + Brc1c[c]ccc1 | 423.4
C-N: C#CC[NH] + O=[C]c1cccc(Br)c1 | 404.5
C-H: C#C[CH]NC(=O)c1cccc(Br)c1 + [H] | 343.8
C-Br: C#CCNC(=O)c1c[c]ccc1 + [Br] | 342.5
C-N: C#C[CH2] + [NH]C(=O)c1cccc(Br)c1 | 340.7

CCNC(=O)NC:

C-H: [CH2]CNC(=O)NC + [H] | 427.5
N-H: CC[N]C(=O)NC + [H] | 422.9
N-H: CCNC(=O)[N]C + [H] | 421.6
C-N: CC[NH] + CN[C]=O | 391.3
C-H: [CH2]NC(=O)NCC + [H] | 391.2
C-N: CCN[C]=O + C[NH] | 390.7
C-H: C[CH]NC(=O)NC + [H] | 387.9
C-N: [CH2]C + CNC([NH])=O | 375.9
C-N: CCNC([NH])=O + [CH3] | 371.4
C-C: [CH3] + [CH2]NC(=O)NC | 349.6

CC(=O)NCNC(=O)OCNC(C)=O:

N-H: CC(=O)NC[N]C(=O)OCNC(C)=O + [H] | 469.4
N-H: CC(=O)[N]CNC(=O)OCNC(C)=O + [H] | 460.6
N-H: CC(=O)[N]COC(=O)NCNC(C)=O + [H] | 453.6
C-N: CC(=O)NC[NH] + CC(=O)NCO[C]=O | 439.3
C-O: CC(=O)NCN[C]=O + CC(=O)NC[O] | 424.2
C-N: [CH2]OC(=O)NCNC(C)=O + CC([NH])=O | 414.8
C-N: C[C]=O + CC(=O)NCOC(=O)NC[NH] | 412.9
C-H: [CH2]C(=O)NCNC(=O)OCNC(C)=O + [H] | 411.5
C-H: CC(=O)N[CH]OC(=O)NCNC(C)=O + [H] | 411.4
C-N: CC(=O)NCNC(=O)OC[NH] + C[C]=O | 411.1
C-H: [CH2]C(=O)NCOC(=O)NCNC(C)=O + [H] | 411.0
C-H: CC(=O)N[CH]NC(=O)OCNC(C)=O + [H] | 409.7
C-N: [CH2]NC(C)=O + CC(=O)NCOC([NH])=O | 396.0
C-N: CC([NH])=O + [CH2]NC(=O)OCNC(C)=O | 390.3
C-C: [CH3] + CC(=O)NCOC(=O)NCN[C]=O | 374.0
C-C: CC(=O)NCNC(=O)OCN[C]=O + [CH3] | 371.9
C-O: CC(=O)NCNC([O])=O + [CH2]NC(C)=O | 366.4

CC(=O)CN=CCC(=O)O:

O-H: CC(=O)CN=CCC([O])=O + [H] | 464.4
C-O: CC(=O)CN=CC[C]=O + [OH] | 459.7
C-H: CC(=O)CN=[C]CC(=O)O + [H] | 414.2
C-H: [CH2]C(=O)CN=CCC(=O)O + [H] | 402.1
C-C: [CH]=NCC(C)=O + [CH2]C(=O)O | 362.1
C-H: CC(=O)CN=C[CH]C(=O)O + [H] | 360.3
C-C: [CH3] + O=[C]CN=CCC(=O)O | 358.7
C-H: CC(=O)[CH]N=CCC(=O)O + [H] | 343.1
C-C: [CH2]C=NCC(C)=O + O=[C]O | 337.4
C-C: C[C]=O + [CH2]N=CCC(=O)O | 298.2
C-N: [CH2]C(C)=O + [N]=CCC(=O)O | 291.5

CC(=O)OCC[N+](C)(C)[O-]:

C-H: [CH2][N+](C)([O-])CCOC(C)=O + [H] | 426.7
C-H: CC(=O)OC[CH][N+](C)(C)[O-] + [H] | 420.5
C-H: CC(=O)O[CH]C[N+](C)(C)[O-] + [H] | 416.6
C-H: [CH2]C(=O)OCC[N+](C)(C)[O-] + [H] | 412.1
C-O: C[C]=O + C[N+](C)([O-])CC[O] | 411.1
C-C: [CH3] + C[N+](C)([O-])CCO[C]=O | 395.9
C-C: [CH2]OC(C)=O + [CH2][N+](C)(C)[O-] | 379.5
C-O: CC([O])=O + [CH2]C[N+](C)(C)[O-] | 372.7

CC(=O)c1ccc(F)nc1:

C-F: CC(=O)c1cc[c]nc1 + [F] | 530.0
C-H: CC(=O)c1c[c]c(F)nc1 + [H] | 481.8
C-H: CC(=O)c1[c]cc(F)nc1 + [H] | 472.6
C-H: CC(=O)c1[c]nc(F)cc1 + [H] | 450.8
C-C: C[C]=O + Fc1cc[c]cn1 | 416.3
C-H: [CH2]C(=O)c1ccc(F)nc1 + [H] | 404.8
C-C: [CH3] + O=[C]c1ccc(F)nc1 | 359.3

C#CC=COCc1ccc(C#N)cc1:

C-C: [C]#C + [CH]=COCc1ccc(C#N)cc1 | 582.3
C-C: C#CC=COCc1cc[c]cc1 + [C]#N | 558.9
C-H: [C]#CC=COCc1ccc(C#N)cc1 + [H] | 526.2
C-H: C#CC=COCc1c[c]c(C#N)cc1 + [H] | 479.2
C-H: C#CC=COCc1[c]cc(C#N)cc1 + [H] | 473.7
C-H: C#CC=[C]OCc1ccc(C#N)cc1 + [H] | 460.4
C-O: [CH]=CC#C + N#Cc1ccc(C[O])cc1 | 429.6
C-H: C#C[C]=COCc1ccc(C#N)cc1 + [H] | 426.6
C-C: C#CC=CO[CH2] + N#Cc1cc[c]cc1 | 422.7
C-H: C#CC=CO[CH]c1ccc(C#N)cc1 + [H] | 349.6
C-O: C#CC=C[O] + [CH2]c1ccc(C#N)cc1 | 187.1